Conformers (computed, isolated molecules, atoms numbered as in the SMILES, hydrogens last, from a machine-learned potential, ±0.4 kJ/mol)

**COCC(=S)CC(C)C**

conformer  shape                                                                     relative energy (kJ/mol)
1          C1-O2-C3-C4 -177°; O2-C3-C4-S5 -149°; C3-C4-C6-C7 62°; C4-C6-C7-C8 -176°  0.00
2          C1-O2-C3-C4 -69°; O2-C3-C4-S5 141°; C3-C4-C6-C7 -111°; C4-C6-C7-C8 -177°  2.64
3          C1-O2-C3-C4 174°; O2-C3-C4-S5 159°; C3-C4-C6-C7 85°; C4-C6-C7-C8 -167°    4.39
4          C1-O2-C3-C4 176°; O2-C3-C4-S5 143°; C3-C4-C6-C7 120°; C4-C6-C7-C8 -64°    5.51
5          C1-O2-C3-C4 -175°; O2-C3-C4-S5 -153°; C3-C4-C6-C7 76°; C4-C6-C7-C8 53°    8.20

**COCC(=S)CF**

conformer  shape                                                  relative energy (kJ/mol)
1          C1-O2-C3-C4 -173°; O2-C3-C4-S5 -131°; C3-C4-C6-F7 44°  0.00
2          C1-O2-C3-C4 -73°; O2-C3-C4-S5 123°; C3-C4-C6-F7 -41°   0.75
3          C1-O2-C3-C4 83°; O2-C3-C4-S5 2°; C3-C4-C6-F7 -8°       0.76
4          C1-O2-C3-C4 -81°; O2-C3-C4-S5 152°; C3-C4-C6-F7 84°    8.02

**COCC(=S)Cc1ccc(C)cc1**

conformer  shape                                                                     relative energy (kJ/mol)
1          C1-O2-C3-C4 72°; O2-C3-C4-S5 -142°; C3-C4-C6-C7 68°; C4-C6-C7-C8 -95°     0.00
2          C1-O2-C3-C4 -173°; O2-C3-C4-S5 -146°; C3-C4-C6-C7 65°; C4-C6-C7-C8 -102°  0.17
3          C1-O2-C3-C4 -173°; O2-C3-C4-S5 -146°; C3-C4-C6-C7 64°; C4-C6-C7-C8 74°    0.29
4          C1-O2-C3-C4 -174°; O2-C3-C4-S5 -146°; C3-C4-C6-C7 65°; C4-C6-C7-C8 -100°  0.30

**COCC(=S)Cc1ccc(N)cc1**

conformer  shape                                                                                         relative energy (kJ/mol)
1          C1-O2-C3-C4 72°; O2-C3-C4-S5 -142°; C3-C4-C6-C7 67°; C4-C6-C7-C8 79°; C9-C10-N11-H23 156°     0.00
2          C1-O2-C3-C4 170°; O2-C3-C4-S5 146°; C3-C4-C6-C7 -62°; C4-C6-C7-C8 104°; C9-C10-N11-H23 156°   0.10
3          C1-O2-C3-C4 -172°; O2-C3-C4-S5 -146°; C3-C4-C6-C7 65°; C4-C6-C7-C8 75°; C9-C10-N11-H23 156°   0.11
4          C1-O2-C3-C4 -175°; O2-C3-C4-S5 -147°; C3-C4-C6-C7 67°; C4-C6-C7-C8 -98°; C9-C10-N11-H23 156°  0.63
5          C1-O2-C3-C4 -80°; O2-C3-C4-S5 142°; C3-C4-C6-C7 89°; C4-C6-C7-C8 67°; C9-C10-N11-H23 27°      2.51

**COCC(=S)OC(F)(F)F**

conformer  shape                                                                    relative energy (kJ/mol)
1          C1-O2-C3-C4 -68°; O2-C3-C4-S5 138°; C3-C4-O6-C7 179°; C4-O6-C7-F8 -179°  0.00
2          C1-O2-C3-C4 180°; O2-C3-C4-S5 134°; C3-C4-O6-C7 179°; C4-O6-C7-F8 64°    4.69
3          C1-O2-C3-C4 70°; O2-C3-C4-S5 83°; C3-C4-O6-C7 176°; C4-O6-C7-F8 -179°    7.95
4          C1-O2-C3-C4 82°; O2-C3-C4-S5 7°; C3-C4-O6-C7 17°; C4-O6-C7-F8 59°        16.90
5          C1-O2-C3-C4 -67°; O2-C3-C4-S5 132°; C3-C4-O6-C7 -3°; C4-O6-C7-F8 83°     18.15

**COCC(=S)c1ccc(N)cc1**

conformer  shape                                                                       relative energy (kJ/mol)
1          C1-O2-C3-C4 65°; O2-C3-C4-S5 -129°; C3-C4-C6-C7 -173°; C8-C9-N10-H20 -160°  0.00
2          C1-O2-C3-C4 -177°; O2-C3-C4-S5 124°; C3-C4-C6-C7 174°; C8-C9-N10-H20 -158°  5.98